Calculated deprotonation enthalpies (isolated molecules, 298.15 K, ±0.6 kcal/mol):

CCc1cccc2ccc(C(C)=O)cc12:

ion formed	atom	deprotonation enthalpy (kcal/mol)
[CH2-]C(=O)c1ccc2cccc(CC)c2c1	C	359.9

CCc1cccc2ccc(NC(C)=O)cc12:

ion formed	atom	deprotonation enthalpy (kcal/mol)
CCc1cccc2ccc([N-]C(C)=O)cc12	N	344.8
[CH2-]C(=O)Nc1ccc2cccc(CC)c2c1	C	364.6